Tautomers (computed, isolated molecules, 298.15 K, machine-learned potential, ±0.4 kcal/mol)

tautomer A	tautomer B	ΔH (A to B) (kcal/mol)	ΔG (A to B) (kcal/mol)	B at equilibrium (%)
C=C(O)C=C(O)CC=O	CC(=O)CC(=O)CC=O	-15.2	-15.9	>99
C=C(O)CC(O)=CC=O	CC(=O)CC(=O)CC=O	-8.1	-10.1	>99
C=C(O)C=C(O)C=CO	CC(=O)CC(=O)CC=O	-15.7	-17.5	>99
C=C(O)CC(=O)C=CO	CC(=O)CC(=O)CC=O	-6.6	-8.6	>99
C=C(O)Oc1ccc(C2CC2)cc1C(C)C	CC(=O)Oc1ccc(C2CC2)cc1C(C)C	-24.2	-24.7	>99
C=CC=C(N)CCC	C=CCC(=N)CCC	2.3	2.1	3
C=CCC(N)=CCC	C=CCC(=N)CCC	-1.9	-1.9	96
OC(O)=CCCCCc1ccccc1	O=C(O)CCCCCc1ccccc1	-26.3	-25.6	>99